## Bond strengths (calculated, isolated molecules, 298.15 K, ±0.5 kcal/mol)

### O=C1CC(S)CN1

bond: radicals formed; bond dissociation enthalpy (kcal/mol)
N-H: O=C1CC(S)C[N]1 + [H]; 108.4
C-H: O=C1[CH]C(S)CN1 + [H]; 95.7
C-H: O=C1C[C](S)CN1 + [H]; 92.6
C-H: O=C1CC(S)[CH]N1 + [H]; 91.6
S-H: O=C1CC([S])CN1 + [H]; 87.7
C-S: O=C1C[CH]CN1 + [SH]; 72.1

### O=C1CC(S)CN1Cl

C-H: O=C1[CH]C(S)CN1Cl + [H]; 94.5
C-H: O=C1CC(S)[CH]N1Cl + [H]; 93.4
C-H: O=C1C[C](S)CN1Cl + [H]; 93.2
S-H: O=C1CC([S])CN1Cl + [H]; 87.8
C-S: O=C1C[CH]CN1Cl + [SH]; 72.6
Cl-N: O=C1CC(S)C[N]1 + [Cl]; 63.9

### O=C1CC(S)CN1S

C-H: O=C1[CH]C(S)CN1S + [H]; 95.1
C-H: O=C1CC(S)[CH]N1S + [H]; 93.3
C-H: O=C1C[C](S)CN1S + [H]; 92.7
S-H: O=C1CC([S])CN1S + [H]; 87.8
S-H: O=C1CC(S)CN1[S] + [H]; 75.1
C-S: O=C1C[CH]CN1S + [SH]; 72.3
N-S: O=C1CC(S)C[N]1 + [SH]; 71.3

### O=C1CC([N+](=O)[O-])CN1

N-H: O=C1CC([N+](=O)[O-])C[N]1 + [H]; 108.0
C-H: O=C1[CH]C([N+](=O)[O-])CN1 + [H]; 97.4
C-H: O=C1C[C]([N+](=O)[O-])CN1 + [H]; 93.3
C-H: O=C1CC([N+](=O)[O-])[CH]N1 + [H]; 90.9
C-N: O=C1C[CH]CN1 + O=[N+][O-]; 57.7